# Geometry, calculated (gas phase, Å, at the energy minimum)

17
C5H9NO2
N -0.4063 1.7487 -1.0750
C -0.7541 -0.8936 0.3039
H -1.0747 -0.7669 -0.7324
C -0.7119 0.4683 1.0026
H -1.5095 -1.5085 0.7954
O 0.2485 1.4259 -2.0548
H -1.7153 0.8835 1.0850
H 2.3155 -2.2593 -0.6333
H 1.0683 -1.4020 -1.6972
H 1.1718 1.0907 0.1013
H 0.1965 2.4264 0.7887
C 0.1700 1.4681 0.2771
C 1.3604 -1.7613 -0.7187
C 0.5708 -1.5916 0.3407
H 0.8999 -1.9514 1.3106
H -0.3175 0.3571 2.0142
O -1.5125 2.2658 -1.1082
SMILES: C=CCCC[N+](=O)[O-]

16
C5H10O
H -1.3984 -0.3302 -1.2965
C 2.4789 -0.1452 -0.8861
H 2.6855 -1.1430 -1.2858
H -2.3294 2.0310 1.9355
H 2.9849 0.5956 -1.4980
H 0.4874 -1.8013 -0.6333
H -2.7585 0.2356 1.8658
H -1.7109 -1.1827 0.2154
C -1.1086 -0.3983 -0.2456
O 1.1020 0.1425 -0.9260
H 2.8643 -0.0928 0.1368
H -0.8031 1.7582 0.0632
C -2.1901 1.0667 1.4686
C 0.3520 -0.8043 -0.1965
H 0.7027 -0.8398 0.8424
C -1.3587 0.9080 0.4400
SMILES: C=CCCOC

16
C5H10S
H 0.6198 -0.2465 0.8283
H -0.5538 -2.2637 0.9902
H 2.7928 0.4034 0.0081
H -2.0525 -3.0911 0.5514
C 1.0797 1.6260 -0.0657
H 3.0328 2.0883 -0.7116
C 0.0979 0.6617 0.5239
H -0.5857 -0.1207 -1.3759
C -1.0081 0.3224 -0.4726
H -0.9434 -2.5622 -0.7228
H -0.3630 1.0877 1.4174
H 0.6880 2.5955 -0.3569
C -1.3528 -2.3138 0.2546
C 2.3687 1.3596 -0.2699
S -2.2852 -0.7759 0.1732
H -1.5351 1.2292 -0.7717
SMILES: C=CCCSC

15
C4H10Si
H 1.3366 -1.5303 -2.9907
H -0.8386 1.0152 -0.1989
C 0.0214 0.5498 0.2875
C -0.3318 0.2214 1.7044
H 0.4641 -0.1976 2.3120
Si 0.9209 -0.3086 -2.2728
C -1.5410 0.3846 2.2388
H 2.0333 0.6641 -2.3075
H -2.3575 0.7966 1.6597
H 1.3203 -1.1590 -0.0084
H -1.7457 0.1159 3.2649
C 0.4631 -0.6918 -0.5005
H 0.8287 1.2877 0.2769
H -0.2351 0.2858 -2.9762
H -0.3388 -1.4337 -0.4889
SMILES: C=CCC[SiH3]

24
C10H13N
H 0.3505 -0.4584 4.5367
H 0.4335 -0.5647 -4.6378
H -0.7137 -1.6922 -4.2391
C -0.5430 1.3009 1.2091
H -1.4942 1.0112 1.6588
H 1.0825 2.0437 -0.8409
C -0.4156 0.6708 -0.1510
C -0.1078 -0.5411 -2.6837
H 0.4990 1.4612 3.0964
H 1.3566 0.9888 -3.0405
H -1.8736 -0.8609 0.1937
H -1.6049 -1.9222 -2.0079
C -1.1618 -0.4492 -0.5108
H 0.5083 -2.1549 3.8228
H 1.5454 1.2092 1.7027
C 0.6303 -0.5590 2.4501
C -1.0146 -1.0506 -1.7550
H 0.7647 -1.2175 1.5989
N 0.0875 -1.1756 -3.9162
C 0.5989 0.9084 2.1606
H -0.5526 2.3879 1.1073
C 0.6469 0.5796 -2.3327
C 0.4900 1.1707 -1.0870
C 0.4878 -1.0862 3.6655
SMILES: C=CCCc1ccc(N)cc1

21
C9H11N
C 0.9943 -0.1202 -3.6750
H 1.1593 0.3296 -4.6430
C 0.1323 0.7220 1.9992
H 0.7354 -1.1708 -3.6508
C -1.5053 -1.3893 2.4222
H -2.1571 -2.2312 2.6175
N -0.8760 -0.8784 3.4833
C -0.3092 0.7246 -0.4866
H 1.7660 0.1771 -0.5631
H 0.4310 0.5730 4.1207
C 0.8750 0.0366 -1.1804
C -0.5284 0.1874 0.8967
H 0.6901 -1.0377 -1.2361
H -1.9116 -1.3585 0.3156
H 1.3673 1.6383 -2.6122
C -0.0721 0.1632 3.2542
H -0.1217 1.7989 -0.4385
C 1.1086 0.5859 -2.5515
C -1.3659 -0.8998 1.1296
H -1.2068 0.5790 -1.0890
H 0.7948 1.5703 1.8873
SMILES: C=CCCc1ccncc1